## Deprotonation enthalpies, computed (gas phase, 298.15 K, from a machine-learned potential, ±2 kJ/mol)

### O=[N+]([O-])Nc1ccc([N+](=O)[O-])o1

| ion formed | atom | deprotonation enthalpy (kJ/mol) |
| --- | --- | --- |
| O=[N+]([O-])[N-]c1ccc([N+](=O)[O-])o1 | N | 1295.1 |

### O=[N+]([O-])Nc1ccco1 (2-nitroaminofuran)

| ion formed | atom | deprotonation enthalpy (kJ/mol) |
| --- | --- | --- |
| O=[N+]([O-])[N-]c1ccco1 | N | 1392.4 |

### O=[N+]([O-])c1ccc(-c2ccc(O)o2)cc1

| ion formed | atom | deprotonation enthalpy (kJ/mol) |
| --- | --- | --- |
| O=[N+]([O-])c1ccc(-c2ccc([O-])o2)cc1 | O | 1321.2 |